Bond strengths of C=CCOC(=O)C(N)CC, computed (gas phase, 298.15 K, some bonds left out, ±2 kJ/mol):

| bond | radicals formed | bond dissociation enthalpy (kJ/mol) |
| --- | --- | --- |
| C-C | vinyl radical ([CH]=C) + [CH2]OC(=O)C(N)CC | 416.3 |
| C-O | C=CC[O] + CCC(N)[C]=O | 416.3 |
| C-C | C=CCO[C]=O + CC[CH]N | 363.6 |
| C-N | C=CCOC(=O)[CH]CC + amino radical ([NH2]) | 337.1 |
| C-C | C=CCOC(=O)[CH]N + ethyl radical ([CH2]C) | 294.3 |
| C-C | [CH2]C(N)C(=O)OCC=C + methyl radical ([CH3]) | 378.3 |
| C-H | [CH]=CCOC(=O)C(N)CC + hydrogen atom ([H]) | 468.0 |
| C-H | C=[C]COC(=O)C(N)CC + hydrogen atom ([H]) | 458.6 |
| C-H | C=C[CH]OC(=O)C(N)CC + hydrogen atom ([H]) | 348.3 |
| C-H | C=CCOC(=O)[C](N)CC + hydrogen atom ([H]) | 331.3 |
| N-H | C=CCOC(=O)C([NH])CC + hydrogen atom ([H]) | 424.1 |
| C-H | C=CCOC(=O)C(N)[CH]C + hydrogen atom ([H]) | 416.7 |
| C-H | [CH2]CC(N)C(=O)OCC=C + hydrogen atom ([H]) | 425.1 |